## Calculated isomers of C11H15F6NO2 (isolated molecules, 298.15 K, from a machine-learned potential, ±0.013 eV)

isomer: ΔH relative to the lowest isomer listed (eV)
- C[C@@H]1CN[C@H]2CCCC(OC(F)(F)F)(OC(F)(F)F)[C@@H]12: 0.000
- C[C@@H]1CN[C@@H]2CCCC(OC(F)(F)F)(OC(F)(F)F)[C@@H]12: 0.074
- C[C@@H]1CN[C@H]2CCCC(OC(F)(F)F)(OC(F)(F)F)[C@H]12: 0.173
- C[C@@H]1CN[C@@H]2CCCC(OC(F)(F)F)(OC(F)(F)F)[C@H]12: 0.186